Calculated enthalpies of isomers of C14H17OP (gas phase, 298.15 K, ±3 kJ/mol):

isomer: ΔH relative to the lowest isomer listed (kJ/mol)
CP(C)c1cccc2c(CCO)cccc12: 0.0
C=C/C=C(/C(=O)Cc1ccccc1)P(C)C: 108.7
C[C@H](Oc1ccc2ccccc2c1)P(C)C: 18.3
CCOc1cccc2cc(P(C)C)ccc12: 7.0